## Geometry (calculated, isolated molecules, Å, at the energy minimum)

24
C7H12O4S
C -0.948 -1.619 -1.210
C -1.150 1.788 3.372
H 2.469 -3.183 -2.610
H -1.660 0.942 2.922
S 0.359 2.127 2.445
C -0.460 2.631 0.933
H 2.959 -1.615 -1.931
O -0.567 -0.236 1.030
H 0.482 -3.193 -1.189
H 2.671 -1.776 -3.677
H 1.075 -1.673 -0.497
H -1.423 -2.022 -0.318
O -1.020 -0.184 -1.179
H -0.493 3.713 0.868
O 0.989 -1.733 -2.562
H -0.830 1.554 4.384
C -0.797 0.379 0.012
H -1.257 2.279 -0.983
C -0.869 1.850 -0.070
C 2.343 -2.099 -2.694
H -1.501 -1.905 -2.100
C 0.475 -2.101 -1.306
O 0.915 3.387 2.991
H -1.761 2.688 3.371
SMILES: COCCOC(=O)/C=C\[S@](C)=O

31
C9H14F3NO3S
H -1.050 -0.711 1.719
C -0.276 0.649 -0.485
H -0.116 1.560 2.281
H -1.549 -1.601 -1.503
H -1.057 -3.318 -1.434
O -1.288 1.143 -0.027
H 2.225 1.738 3.156
C -0.465 1.880 -2.568
F -1.925 1.965 -4.397
C -1.257 1.122 -3.610
O 1.234 -1.686 -1.859
C -1.085 -2.374 -0.895
C 0.029 -0.559 1.725
H 0.501 -1.446 2.148
H 0.570 -0.559 4.417
H 0.951 0.379 -2.080
H -1.160 2.469 -1.976
C 1.777 0.759 3.100
S 0.600 -1.954 -0.593
H 1.583 -0.103 0.297
F -0.457 0.384 -4.387
C 0.636 0.447 4.030
N 0.249 0.993 -1.691
C 0.376 0.641 2.566
C 0.527 -0.394 0.295
H 0.222 2.540 -3.093
H 0.311 1.220 4.710
O 1.167 -2.935 0.281
H -1.594 -2.495 0.057
H 2.463 -0.045 2.873
F -2.144 0.289 -3.055
SMILES: CS(=O)(=O)[C@H](CC1CC1)C(=O)NCC(F)(F)F

18
C5H9N3O
H -2.068 2.417 1.899
H -2.587 1.850 0.292
H 2.022 1.104 -0.246
H 1.244 -0.865 0.863
O 0.259 1.570 1.433
C -2.114 1.562 1.232
N 2.597 -0.298 -1.535
H 0.241 -1.790 -1.868
C 1.001 -1.788 -1.082
H -1.056 0.081 -0.905
N 2.303 -1.492 -1.730
N 1.624 0.367 -0.807
H -1.234 -0.968 0.488
C 0.810 -0.631 -0.114
H 1.035 -2.770 -0.621
C -0.619 -0.170 0.065
H -2.728 0.777 1.673
C -0.728 1.044 0.963
SMILES: CC(=O)C[C@H]1CN=NN1

28
C11H12F3NO
H 3.850 -0.711 2.813
C -1.577 -0.116 -0.174
C 1.473 0.035 2.132
H 3.951 -2.070 1.866
H -0.012 -2.258 -0.570
C 0.266 0.363 1.527
C 2.162 -1.120 1.765
F 1.301 0.425 -3.472
H -0.918 2.459 0.005
H -2.355 1.118 1.552
H -0.236 1.266 1.845
C -1.420 0.878 -1.362
C -1.810 2.030 -0.447
H -2.170 0.692 -2.129
C -2.461 0.977 0.480
H -3.513 0.827 0.245
N 3.344 -1.485 2.416
F -0.736 0.736 -4.098
O -0.136 1.019 -1.974
C -0.295 -0.446 0.540
H -2.086 -1.040 -0.442
H 1.881 0.680 2.900
C 0.399 -1.605 0.188
F -0.237 -0.991 -2.931
C 0.042 0.311 -3.091
H -2.427 2.820 -0.866
H 2.114 -2.852 0.496
C 1.604 -1.942 0.785
SMILES: Nc1ccc([C@H]2CC[C@H]2OC(F)(F)F)cc1

28
C11H15NO
H 0.389 0.728 3.366
H -0.113 2.114 2.390
H 1.912 -0.794 1.187
H 0.567 -1.638 -0.735
C 0.440 -2.052 0.266
H 1.070 -2.941 0.334
H -2.016 0.630 -0.459
H 0.750 -1.495 2.309
H -1.013 -0.024 1.488
C -1.079 1.004 -0.852
H 2.254 2.338 -2.249
C 0.027 0.249 1.289
H -1.947 1.653 -2.705
H 1.528 1.484 2.253
C -1.041 1.578 -2.120
C 0.159 2.059 -2.630
H -1.413 -2.278 -1.528
C -0.987 -2.517 0.476
H 2.179 1.323 -0.013
C 0.072 0.900 -0.073
H -2.695 -2.912 -0.555
C 0.483 1.203 2.390
C 0.856 -1.039 1.325
H 0.194 2.507 -3.613
O -1.431 -2.783 1.577
C 1.316 1.964 -1.862
C 1.271 1.391 -0.597
N -1.730 -2.654 -0.656
SMILES: C[C@H](CCC(N)=O)c1ccccc1